Enthalpies of isomers of C15H22N6O (computed, isolated molecules, 298.15 K, ±1.3 kJ/mol):

isomer,enthalpy above the lowest of these (kJ/mol)
CN[C@@H]1C[C@@H](C[C@H](Cc2cnccn2)N(C)C)c2onnc21,8.7
CN[C@@H]1C[C@@H](C[C@@H](Cc2cnccn2)N(C)C)c2onnc21,4.3
CN[C@@H]1C[C@H](C[C@@H](Cc2cnccn2)N(C)C)c2onnc21,1.5
CN[C@@H]1C[C@H](C[C@H](Cc2cnccn2)N(C)C)c2onnc21,0.0